# Bond dissociation enthalpy by substituent (calculated, gas phase, 298.15 K, from a machine-learned potential, ±0.5 kcal/mol)

substituent: molecule, product, bond dissociation enthalpy (kcal/mol)
ethynyl: C#CN1CCC(C)CC1=O, C#CN1CCC(C)[CH]C1=O + [H], 93.4
cyclopropyl: CC1CCN(C2CC2)C(=O)C1, CC1[CH]C(=O)N(C2CC2)CC1 + [H], 94.0
carbamoyl: CC1CCN(C(N)=O)C(=O)C1, CC1[CH]C(=O)N(C(N)=O)CC1 + [H], 92.6
bromo: CC1CCN(Br)C(=O)C1, CC1[CH]C(=O)N(Br)CC1 + [H], 94.5
fluoro: CC1CCN(F)C(=O)C1, CC1[CH]C(=O)N(F)CC1 + [H], 95.0
ethyl: CCN1CCC(C)CC1=O, CCN1CCC(C)[CH]C1=O + [H], 94.1
nitro: CC1CCN([N+](=O)[O-])C(=O)C1, CC1[CH]C(=O)N([N+](=O)[O-])CC1 + [H], 94.1
dimethylamino: CC1CCN(N(C)C)C(=O)C1, CC1[CH]C(=O)N(N(C)C)CC1 + [H], 94.3
hydroxy: CC1CCN(O)C(=O)C1, CC1[CH]C(=O)N(O)CC1 + [H], 94.3
trifluoromethyl: CC1CCN(C(F)(F)F)C(=O)C1, CC1[CH]C(=O)N(C(F)(F)F)CC1 + [H], 93.6
acetamido: CC(=O)NN1CCC(C)CC1=O, CC(=O)NN1CCC(C)[CH]C1=O + [H], 94.4
benzyl: CC1CCN(Cc2ccccc2)C(=O)C1, CC1[CH]C(=O)N(Cc2ccccc2)CC1 + [H], 94.2
mercapto: CC1CCN(S)C(=O)C1, CC1[CH]C(=O)N(S)CC1 + [H], 93.8
tert-butyl: CC1CCN(C(C)(C)C)C(=O)C1, CC1[CH]C(=O)N(C(C)(C)C)CC1 + [H], 93.7
H: CC1CCNC(=O)C1, CC1[CH]C(=O)NCC1 + [H], 94.3
vinyl: C=CN1CCC(C)CC1=O, C=CN1CCC(C)[CH]C1=O + [H], 93.6
methyl: CC1CCN(C)C(=O)C1, CC1[CH]C(=O)N(C)CC1 + [H], 94.3
phenyl: CC1CCN(c2ccccc2)C(=O)C1, CC1[CH]C(=O)N(c2ccccc2)CC1 + [H], 93.2
amino: CC1CCN(N)C(=O)C1, CC1[CH]C(=O)N(N)CC1 + [H], 94.3
chloro: CC1CCN(Cl)C(=O)C1, CC1[CH]C(=O)N(Cl)CC1 + [H], 94.5

tert-butyl: CC(C)(C)CC(O)CC(=O)N=[N+]=[N-], CC(C)(C)CC([O])CC(=O)N=[N+]=[N-] + [H], 108.3
formyl: [N-]=[N+]=NC(=O)CC(O)CC=O, [N-]=[N+]=NC(=O)CC([O])CC=O + [H], 109.0
H: CC(O)CC(=O)N=[N+]=[N-], CC([O])CC(=O)N=[N+]=[N-] + [H], 108.6
ethyl: CCCC(O)CC(=O)N=[N+]=[N-], CCCC([O])CC(=O)N=[N+]=[N-] + [H], 108.3
carboxy: [N-]=[N+]=NC(=O)CC(O)CC(=O)O, [N-]=[N+]=NC(=O)CC([O])CC(=O)O + [H], 109.5
aminomethyl: [N-]=[N+]=NC(=O)CC(O)CCN, [N-]=[N+]=NC(=O)CC([O])CCN + [H], 108.4
acetyl: CC(=O)CC(O)CC(=O)N=[N+]=[N-], CC(=O)CC([O])CC(=O)N=[N+]=[N-] + [H], 108.2
phenyl: [N-]=[N+]=NC(=O)CC(O)Cc1ccccc1, [N-]=[N+]=NC(=O)CC([O])Cc1ccccc1 + [H], 109.3